**Bracelet cut from germanium, Ge76H110, heated, 1.5 ps at each temperature, computed**

temperature (K)  bonds left from before heating  pieces  outcome
300              100%                            1       holds its shape
700              100%                            1       holds its shape
1100             100%                            1       holds its shape
1600             100%                            1       holds its shape
2200             88%                             4       breaks up

Pieces at the end of 2200 K: Ge76H107 and 3 H

---

**Starfish cut from silver, Ag44**

Root-mean-square spreads of the atoms along three axes (Å): as cut 4.4 × 3.9 × 1.4, relaxed 3.0 × 2.5 × 1.9

Energy released: 18.9 eV, error not measured

As cut (Å):
Ag -8.13 -0.03 0.00
Ag -6.10 -2.04 0.02
Ag -6.09 0.06 2.01
Ag -4.06 -10.16 2.04
Ag -4.05 -8.10 0.04
Ag -4.07 -6.11 2.03
Ag -4.06 -2.05 2.02
Ag -4.05 0.03 -0.03
Ag -4.09 6.07 2.01
Ag -4.05 8.15 0.01
Ag -2.04 -8.10 2.03
Ag -2.05 -6.07 0.01
Ag -2.02 -4.06 1.99
Ag -2.03 -1.98 -0.00
Ag -2.04 -2.03 4.07
Ag -2.04 -0.00 -2.03
Ag -2.02 0.02 2.03
Ag -2.04 2.01 -0.01
Ag -2.01 4.09 2.03
Ag -2.04 6.13 -0.00
Ag -2.05 8.10 2.03
Ag -0.01 -4.05 -0.01
Ag -0.01 -2.02 -2.04
Ag 0.03 -2.06 2.04
Ag 0.03 -0.00 -0.00
Ag 0.02 0.02 4.06
Ag 0.01 2.02 -2.02
Ag 0.01 2.05 2.03
Ag -0.01 4.07 0.03
Ag 2.03 -4.06 2.06
Ag 2.06 -2.04 -0.02
Ag 2.04 0.02 -2.01
Ag 2.02 0.02 2.04
Ag 2.04 2.03 0.02
Ag 4.09 -4.05 0.02
Ag 4.06 -2.05 2.03
Ag 4.06 2.00 2.06
Ag 4.07 4.09 0.01
Ag 6.08 -6.09 0.02
Ag 6.12 -4.04 2.00
Ag 6.10 4.06 2.05
Ag 6.11 6.10 -0.00
Ag 8.13 -6.05 2.03
Ag 8.14 4.03 0.01

Relaxed (Å):
Ag -4.83 -1.04 0.38
Ag -3.57 -2.29 -1.76
Ag -3.89 1.17 1.68
Ag -2.26 -5.82 1.15
Ag -3.26 -5.06 -1.37
Ag -3.84 -3.56 0.84
Ag -3.49 -1.41 2.79
Ag -3.11 0.60 -1.05
Ag -2.98 3.21 -0.08
Ag -2.01 5.56 1.16
Ag -0.58 -4.90 -0.76
Ag -1.56 -3.66 -3.04
Ag -1.73 -3.55 2.63
Ag -2.01 -1.50 0.36
Ag -1.60 -1.78 4.85
Ag -1.16 -0.97 -2.37
Ag -2.34 0.82 4.01
Ag -1.22 1.41 1.02
Ag -2.29 3.29 2.72
Ag -0.32 3.89 -0.22
Ag 0.18 4.48 2.47
Ag 0.40 -5.30 1.97
Ag 0.80 -2.80 -1.97
Ag -0.58 -0.76 2.57
Ag 0.59 -0.31 -0.07
Ag 0.96 -0.42 4.80
Ag -0.59 1.65 -1.74
Ag 0.17 1.92 3.58
Ag 1.52 2.04 1.25
Ag 0.76 -3.00 3.72
Ag 0.43 -2.84 0.87
Ag 1.69 -0.09 -2.45
Ag 2.12 -0.83 2.25
Ag 3.41 0.49 -0.15
Ag 2.14 -4.78 -0.29
Ag 4.70 -1.44 1.54
Ag 3.96 1.11 2.60
Ag 2.69 3.54 3.14
Ag 2.92 -2.12 -0.46
Ag 2.88 -3.57 2.10
Ag 4.11 3.03 0.64
Ag 2.00 2.60 -1.36
Ag 4.81 -3.98 0.22
Ag 2.11 4.82 0.53

---

**Table cut from potassium bromide, K20Br20**

Root-mean-square spreads of the atoms along three axes (Å): as cut 5.4 × 5.1 × 3.5, relaxed 4.8 × 3.3 × 2.5

Energy released: 9.3 eV, ±2%

As cut (Å):
Br -6.41 -6.40 -9.60
K -6.42 -6.42 -6.40
Br -6.40 -6.35 -3.19
K -6.44 -6.36 0.00
Br -6.42 6.39 -9.62
K -6.43 6.41 -6.40
Br -6.41 6.39 -3.22
K -6.40 6.39 -0.01
K -3.17 -6.41 -9.62
Br -3.22 -6.40 -6.38
K -3.18 -6.37 -3.22
Br -3.22 -6.42 0.00
K -3.23 -3.19 0.04
Br -3.23 -0.02 -0.01
K -3.20 3.20 0.02
K -3.24 6.37 -9.60
Br -3.19 6.40 -6.40
K -3.22 6.37 -3.18
Br -3.15 6.42 -0.02
Br -0.01 -3.21 0.02
K 0.00 -0.02 -0.01
Br 0.03 3.19 0.02
K -0.01 6.37 0.03
K 3.18 -3.19 -0.00
Br 3.21 -0.05 -0.01
K 3.21 3.19 -0.04
Br 3.19 6.40 0.04
Br 6.37 -6.39 -9.61
K 6.44 -6.39 -6.40
Br 6.41 -6.37 -3.20
K 6.41 -6.39 -0.02
Br 6.40 -3.22 -6.39
K 6.41 -3.21 -3.22
Br 6.41 -3.20 0.01
K 6.38 0.03 -0.00
Br 6.40 3.21 0.00
Br 6.41 6.36 -9.60
K 6.40 6.38 -6.39
Br 6.39 6.40 -3.22
K 6.38 6.41 -0.01

Relaxed (Å):
Br -1.73 -6.71 -9.87
K -3.30 -6.92 -7.29
Br -5.04 -6.89 -4.65
K -6.74 -6.52 -2.21
Br -2.31 6.61 -5.94
K -2.90 3.60 -6.55
Br -4.20 3.54 -3.71
K -4.36 6.69 -3.55
K 0.55 -5.25 -8.46
Br -1.00 -5.51 -5.66
K -2.64 -5.50 -3.02
Br -4.58 -5.31 -0.47
K -2.99 -2.82 0.44
Br -2.69 0.19 0.46
K -3.16 3.03 -0.71
K 1.08 6.26 -5.96
Br 0.02 3.16 -5.75
K -1.18 4.91 -3.36
Br -2.96 6.19 -0.81
Br -0.64 -3.25 -1.66
K 0.09 0.00 -1.08
Br 0.16 3.17 -1.09
K 0.11 6.45 -0.02
K 2.42 -3.07 -0.86
Br 2.76 -0.44 0.80
K 2.75 2.88 0.84
Br 2.96 5.97 1.01
Br 2.67 -3.32 -7.22
K 1.00 -3.41 -4.54
Br 3.62 -4.88 -3.10
K 6.58 -5.15 -2.54
Br 2.51 -0.76 -3.25
K 4.63 -2.33 -5.06
Br 6.92 -2.18 -2.84
K 5.13 -0.04 -1.34
Br 4.69 2.96 -1.61
Br 3.86 5.15 -5.18
K 2.56 2.55 -3.97
Br 0.95 7.20 -2.93
K 3.83 6.01 -2.12